Reaction energies (calculated, isolated molecules, 298.15 K, machine-learned potential, ±4 kJ/mol):

{"reaction": "C=Cc1c(Cl)sc(C(C)=O)c1C(N)=O + O (water) -> C=Cc1c(Cl)sc(C(C)=O)c1C(=O)O + N (ammonia)", "type": "hydrolysis of the C(=O)-N bond", "heat_of_reaction_kj_per_mol": 10, "delta_g_kj_per_mol": 12}
{"reaction": "C=Cc1c(Cl)sc(C(C)=O)c1C(N)=O + C=CC=C (1,3-butadiene) -> CC(=O)c1sc(Cl)c(C2CC=CCC2)c1C(N)=O", "type": "Diels-Alder reaction with 1,3-butadiene", "heat_of_reaction_kj_per_mol": -163, "delta_g_kj_per_mol": -101}
{"reaction": "C=Cc1c(Cl)sc(C(C)=O)c1C(N)=O + [H][H] (hydrogen) -> CCc1c(Cl)sc(C(C)=O)c1C(N)=O", "type": "hydrogenation of the C=C bond", "heat_of_reaction_kj_per_mol": -134, "delta_g_kj_per_mol": -98}
{"reaction": "C=Cc1c(Cl)sc(C(C)=O)c1C(N)=O + Br (hydrogen bromide) -> CC(=O)c1sc(Cl)c(CCBr)c1C(N)=O", "type": "addition of hydrogen bromide to the C=C bond", "heat_of_reaction_kj_per_mol": -79, "delta_g_kj_per_mol": -33}
{"reaction": "C=Cc1c(F)cc(P(C)C)cc1COc1ccccc1 + ClCl (chlorine) -> C=Cc1c(F)cc(P(C)C)cc1COc1ccc(Cl)cc1 + Cl (hydrogen chloride)", "type": "chlorination of the aromatic ring", "heat_of_reaction_kj_per_mol": -121, "delta_g_kj_per_mol": -117}
{"reaction": "C=Cc1c(F)cc(P(C)C)cc1COc1ccccc1 + C (methane) -> C=C (ethylene) + Cc1c(F)cc(P(C)C)cc1COc1ccccc1", "type": "exchange of groups with methane", "heat_of_reaction_kj_per_mol": 24, "delta_g_kj_per_mol": 15}
{"reaction": "C=Cc1c(F)cc(P(C)C)cc1COc1ccccc1 + ClCl (chlorine) -> C=Cc1c(F)cc(P(C)C)cc1C(Cl)Oc1ccccc1 + Cl (hydrogen chloride)", "type": "chlorination of a saturated carbon", "heat_of_reaction_kj_per_mol": -125, "delta_g_kj_per_mol": -124}
{"reaction": "C=Cc1c(F)cc(P(C)C)cc1COc1ccccc1 + C=CC=C (1,3-butadiene) -> CP(C)c1cc(F)c(C2CC=CCC2)c(COc2ccccc2)c1", "type": "Diels-Alder reaction with 1,3-butadiene", "heat_of_reaction_kj_per_mol": -158, "delta_g_kj_per_mol": -97}
{"reaction": "C=Cc1c(NO)c(OC(F)(F)F)cc2sccc12 + BrBr (bromine) -> ONc1c(OC(F)(F)F)cc2sccc2c1C(Br)CBr", "type": "addition of bromine to the C=C bond", "heat_of_reaction_kj_per_mol": -110, "delta_g_kj_per_mol": -59}
{"reaction": "C=Cc1c(NO)c(OC(F)(F)F)cc2sccc12 + ClCl (chlorine) -> C=Cc1c(NO)c(OC(F)(F)F)cc2sc(Cl)cc12 + Cl (hydrogen chloride)", "type": "chlorination of the aromatic ring", "heat_of_reaction_kj_per_mol": -106, "delta_g_kj_per_mol": -104}
{"reaction": "C=Cc1c(NO)c(OC(F)(F)F)cc2sccc12 + ClCl (chlorine) -> C=Cc1c(NO)c(OC(F)(F)F)cc2scc(Cl)c12 + Cl (hydrogen chloride)", "type": "chlorination of the aromatic ring", "heat_of_reaction_kj_per_mol": -100, "delta_g_kj_per_mol": -96}
{"reaction": "C=Cc1c(NO)c(OC(F)(F)F)cc2sccc12 + Cl (hydrogen chloride) -> CC(Cl)c1c(NO)c(OC(F)(F)F)cc2sccc12", "type": "addition of hydrogen chloride to the C=C bond", "heat_of_reaction_kj_per_mol": -60, "delta_g_kj_per_mol": -13}
{"reaction": "C=Cc1c([Si](C)(C)C)cnc2c(CC)nsc12 + [H][H] (hydrogen) -> CCc1nsc2c(CC)c([Si](C)(C)C)cnc12", "type": "hydrogenation of the C=C bond", "heat_of_reaction_kj_per_mol": -123, "delta_g_kj_per_mol": -86}
{"reaction": "C=Cc1c([Si](C)(C)C)cnc2c(CC)nsc12 + ClCl (chlorine) -> C=Cc1c([Si](C)(C)C)cnc2c(C(C)Cl)nsc12 + Cl (hydrogen chloride)", "type": "chlorination of a saturated carbon", "heat_of_reaction_kj_per_mol": -119, "delta_g_kj_per_mol": -115}
{"reaction": "C=Cc1c([Si](C)(C)C)cnc2c(CC)nsc12 + C (methane) -> C=Cc1c([Si](C)(C)C)cnc2c(C)nsc12 + CC (ethane)", "type": "exchange of groups with methane", "heat_of_reaction_kj_per_mol": 20, "delta_g_kj_per_mol": 13}
{"reaction": "C=Cc1c([Si](C)(C)C)cnc2c(CC)nsc12 + ClCl (chlorine) -> C=Cc1c([Si](C)(C)C)c(Cl)nc2c(CC)nsc12 + Cl (hydrogen chloride)", "type": "chlorination of the aromatic ring", "heat_of_reaction_kj_per_mol": -113, "delta_g_kj_per_mol": -109}